# Geometry (computed, isolated molecules, Å, at the energy minimum)

29
C14H12ClNO
C 3.360 0.407 -0.872
C 0.212 1.126 1.137
C -2.761 -3.269 1.010
C -2.112 0.373 0.427
H 2.444 -0.373 0.896
H 0.410 1.903 1.879
H 4.212 -0.256 -0.831
C 2.160 2.189 -1.973
H 2.091 2.901 -2.782
C 3.248 1.330 -1.901
O -1.494 2.655 0.578
C -1.196 1.324 0.673
H -3.560 -3.910 1.361
H 0.269 -3.603 -0.077
C -2.950 -1.897 0.943
H 0.330 2.797 -1.049
H -3.123 0.698 0.200
H 0.096 -1.160 -0.305
N -1.625 -3.883 0.665
C -0.731 -1.716 0.111
C 2.362 0.350 0.095
C 1.261 1.203 0.048
H -3.896 -1.467 1.244
Cl 4.482 1.411 -3.113
C -1.910 -1.075 0.498
H -2.402 2.752 0.277
C -0.641 -3.099 0.220
H 0.290 0.165 1.641
C 1.173 2.123 -0.997
SMILES: O/C(=C/c1ccncc1)Cc1ccc(Cl)cc1

28
C10H12O4S2
H -1.890 1.707 -2.364
C 2.325 0.009 -2.648
C -0.561 0.451 2.929
H -0.803 2.641 -1.337
H 1.552 -1.878 -3.353
O -2.894 0.721 -0.251
C 1.178 -1.469 0.948
C 0.176 1.554 3.032
S 1.661 1.445 -1.994
H -0.855 -1.011 -2.736
H 1.569 -2.461 0.733
C -1.114 1.631 -1.607
C 0.058 0.837 -2.103
S -0.544 -1.712 1.247
H 1.641 -1.060 1.841
O -1.162 -2.097 0.013
O -0.715 -2.508 2.427
H 3.387 -0.079 -2.798
C -1.739 0.995 -0.388
C 1.350 -0.905 -2.933
H 0.564 1.865 3.991
H 0.397 2.166 2.171
H 1.300 -0.813 0.090
C -1.142 -0.045 1.649
H -2.226 -0.169 1.705
H -0.778 -0.166 3.791
O -0.784 0.783 0.562
C 0.048 -0.431 -2.617
SMILES: C=C[C@@H](OC(=O)Cc1cccs1)S(C)(=O)=O

30
C11H16O3
C -0.348 1.554 1.666
H 1.917 -1.939 1.112
C 1.016 1.458 -2.913
H 1.065 3.442 -2.209
C 0.131 -3.225 0.798
H -0.734 -2.344 2.638
O 1.847 1.727 -3.939
C 1.217 -2.585 1.620
H 1.628 -3.146 2.444
O -0.213 0.216 2.123
H 1.680 1.782 0.820
H 0.055 -0.610 0.237
C 0.250 2.183 -0.663
C -1.997 -0.690 0.764
H 1.677 1.055 -4.612
H 0.107 -3.011 -0.261
C -0.547 -0.766 1.141
H -0.808 2.227 -0.899
H -1.718 -0.366 -1.298
H -1.367 1.745 1.316
H -2.706 -0.814 1.577
C 0.626 1.870 0.575
C -0.197 -2.098 1.732
C 1.198 2.444 -1.787
H -0.194 -4.218 1.068
H -0.162 2.171 2.545
O 0.240 0.539 -2.929
H 2.235 2.385 -1.455
H -3.475 -0.486 -0.725
C -2.421 -0.502 -0.485
SMILES: C=C[C@@H](OC/C=C/CC(=O)O)C1CC1

30
C11H16O3
H 2.262 -1.398 -1.590
H -0.413 -1.645 -0.082
O 0.688 0.096 0.097
C 1.490 -1.890 -1.009
H 0.854 -3.662 -0.068
C 0.297 -1.049 -0.672
C 0.608 2.018 2.408
H 0.232 0.052 -2.556
C -1.450 -1.390 -2.536
H 2.506 1.153 2.426
O -0.581 2.529 -0.312
H -2.316 -0.253 -0.836
C -0.845 2.018 2.039
H -2.165 0.716 -2.367
H 0.974 2.911 2.900
H -0.109 1.682 -0.194
C -0.395 -0.535 -1.898
H -1.665 -2.340 -2.069
H 1.935 -0.922 1.396
C -1.112 2.931 0.847
C 1.470 1.035 2.139
H -1.178 1.011 1.783
H 2.483 -3.749 -0.935
H -1.450 2.393 2.860
C 1.094 -0.229 1.427
O -1.746 3.947 0.928
C 1.620 -3.166 -0.651
H -1.515 -1.390 -3.612
C -1.838 -0.140 -1.798
H 0.263 -0.735 1.933
SMILES: C=C[C@@H](OC/C=C\CC(=O)O)C1CC1

22
C9H11NO
C 0.552 0.246 -0.459
C -1.850 2.481 -1.638
N -1.100 1.142 1.022
H -1.617 -0.013 2.638
C 0.666 -0.904 0.316
H 0.308 2.586 -1.600
H 0.782 -3.724 0.795
C 1.632 -1.973 -0.103
H -0.085 -1.876 2.098
C -0.988 0.037 1.758
H 2.024 -2.947 1.768
C -0.517 2.492 -0.894
C 1.742 -3.210 0.748
H 2.490 -3.867 0.318
H -1.897 1.644 -2.335
H 1.160 0.348 -1.347
H -2.673 2.383 -0.932
C -0.126 -1.011 1.454
C -0.336 1.246 -0.077
O 2.300 -1.832 -1.106
H -0.481 3.350 -0.222
H -1.986 3.402 -2.203
SMILES: CCc1cc(C(C)=O)ccn1

33
C13H17ClOSi
H -1.321 1.531 -3.817
H 3.016 1.565 -1.444
O 2.890 1.678 1.330
H -0.536 -2.901 -0.418
H 0.978 -2.860 2.288
H 2.883 0.756 -3.780
C -0.238 -0.055 1.128
C -1.454 -2.622 0.099
H 0.013 2.710 0.511
H -3.335 -0.623 1.863
C 2.064 1.559 -1.959
Si -1.085 -1.642 1.644
Cl 0.683 0.531 -5.558
H 1.631 -0.366 2.084
C 1.998 1.103 -3.269
H -1.998 -3.537 0.339
C -0.378 1.541 -3.291
C 0.920 2.008 -1.298
H -2.065 -2.044 -0.596
C 1.019 0.278 1.460
H -0.783 0.633 0.486
H -1.192 2.341 -1.482
H -3.219 -2.108 2.803
C 0.774 1.098 -3.925
H 0.274 -2.037 3.682
C -0.295 1.992 -1.978
C 1.011 2.504 0.126
C 1.728 1.501 1.014
H -0.442 -3.532 3.085
C 0.039 -2.601 2.779
H 1.594 3.423 0.169
H -2.493 -0.621 3.413
C -2.679 -1.206 2.512
SMILES: C[Si](C)(C)/C=C/C(=O)Cc1ccc(Cl)cc1